Computed bond dissociation enthalpy by substituent (isolated molecules, 298.15 K, ±1.8 kJ/mol)

| substituent | molecule | product | bond dissociation enthalpy (kJ/mol) |
| --- | --- | --- | --- |
| hydroxy | OCC([SiH3])CO | O[CH]C([SiH3])CO + [H] | 387.5 |
| methoxy | COCC([SiH3])CO | CO[CH]C([SiH3])CO + [H] | 393.5 |
| 2-oxopropyl | CC(=O)CCC([SiH3])CO | CC(=O)C[CH]C([SiH3])CO + [H] | 404.5 |
| aminomethyl | NCCC([SiH3])CO | NC[CH]C([SiH3])CO + [H] | 397.5 |
| methylsulfonyl | CS(=O)(=O)CC([SiH3])CO | CS(=O)(=O)[CH]C([SiH3])CO + [H] | 409.6 |
| bromo | OCC([SiH3])CBr | OCC([SiH3])[CH]Br + [H] | 407.6 |
| H | CC([SiH3])CO | [CH2]C([SiH3])CO + [H] | 411.5 |
| propynyl | CC#CCC([SiH3])CO | CC#C[CH]C([SiH3])CO + [H] | 358.0 |
| 4-(trifluoromethyl)phenyl | OCC([SiH3])Cc1ccc(C(F)(F)F)cc1 | OCC([SiH3])[CH]c1ccc(C(F)(F)F)cc1 + [H] | 363.3 |

| substituent | molecule | product | bond dissociation enthalpy (kJ/mol) |
| --- | --- | --- | --- |
| H | COCOCC(=O)OC | [CH2]OCOCC(=O)OC + [H] | 412.6 |
| benzyl | COC(=O)COCOCCc1ccccc1 | COC(=O)COCO[CH]Cc1ccccc1 + [H] | 401.6 |
| methylthio | COC(=O)COCOCSC | COC(=O)COCO[CH]SC + [H] | 394.0 |
| trifluoromethyl | COC(=O)COCOCC(F)(F)F | COC(=O)COCO[CH]C(F)(F)F + [H] | 408.0 |
| carboxymethyl | COC(=O)COCOCCC(=O)O | COC(=O)COCO[CH]CC(=O)O + [H] | 396.9 |
| methylsulfinyl | COC(=O)COCOCS(C)=O | COC(=O)COCO[CH]S(C)=O + [H] | 404.6 |

| substituent | molecule | product | bond dissociation enthalpy (kJ/mol) |
| --- | --- | --- | --- |
| methyl | CCNCC1CC1 | CC[NH] + [CH2]C1CC1 | 335.2 |
| vinyl | C=CCNCC1CC1 | C=CC[NH] + [CH2]C1CC1 | 338.3 |
| methylsulfonyl | CS(=O)(=O)CNCC1CC1 | CS(=O)(=O)C[NH] + [CH2]C1CC1 | 342.1 |
| hydroxymethyl | OCCNCC1CC1 | [NH]CCO + [CH2]C1CC1 | 337.5 |
| acetoxy | CC(=O)OCNCC1CC1 | CC(=O)OC[NH] + [CH2]C1CC1 | 355.4 |
| chloro | ClCNCC1CC1 | [NH]CCl + [CH2]C1CC1 | 356.0 |
| benzyl | c1ccc(CCNCC2CC2)cc1 | [NH]CCc1ccccc1 + [CH2]C1CC1 | 339.9 |
| fluoro | FCNCC1CC1 | [NH]CF + [CH2]C1CC1 | 350.8 |
| bromo | BrCNCC1CC1 | [NH]CBr + [CH2]C1CC1 | 360.1 |
| hydroxy | OCNCC1CC1 | [NH]CO + [CH2]C1CC1 | 339.4 |
| dimethylamino | CN(C)CNCC1CC1 | CN(C)C[NH] + [CH2]C1CC1 | 337.2 |
| acetamido | CC(=O)NCNCC1CC1 | CC(=O)NC[NH] + [CH2]C1CC1 | 339.5 |
| methoxycarbonyl | COC(=O)CNCC1CC1 | COC(=O)C[NH] + [CH2]C1CC1 | 339.4 |
| carbamoyl | NC(=O)CNCC1CC1 | [NH]CC(N)=O + [CH2]C1CC1 | 336.4 |
| mercapto | SCNCC1CC1 | [NH]CS + [CH2]C1CC1 | 341.6 |
| aminomethyl | NCCNCC1CC1 | [NH]CCN + [CH2]C1CC1 | 333.5 |
| ethyl | CCCNCC1CC1 | CCC[NH] + [CH2]C1CC1 | 333.6 |
| methoxy | COCNCC1CC1 | COC[NH] + [CH2]C1CC1 | 344.0 |
| H | CNCC1CC1 | C[NH] + [CH2]C1CC1 | 335.1 |
| tert-butyl | CC(C)(C)CNCC1CC1 | CC(C)(C)C[NH] + [CH2]C1CC1 | 332.3 |